# Conformers (computed, isolated molecules, atoms numbered as in the SMILES, hydrogens last, from a machine-learned potential, ±0.4 kJ/mol)

## C#Cc1c(N(C)C2CCCC2)nnc2ccccc12

conformer: shape, relative energy (kJ/mol)
1: C3-C4-N5-C6 40°; C4-N5-C7-C8 151°, 0.0
2: C3-C4-N5-C6 -164°; C4-N5-C7-C8 -132°, 0.3
3: C3-C4-N5-C6 67°; C4-N5-C7-C8 56°, 1.2
4: C3-C4-N5-C6 -67°; C4-N5-C7-C8 -175°, 3.4
5: C3-C4-N5-C6 69°; C4-N5-C7-C8 173°, 3.6

## CN[C@@H]1C[C@@H](/C=C/c2cncc([Si](C)(C)C)c2)C[C@H]2CCCC[C@@H]21

1: C1-N2-C3-C4 -66°; C4-C5-C6-C7 121°; C6-C7-C8-C9 164°; C11-C12-Si13-C14 177°, 0.0
2: C1-N2-C3-C4 -70°; C4-C5-C6-C7 1°; C6-C7-C8-C9 168°; C11-C12-Si13-C14 172°, 0.1
3: C1-N2-C3-C4 -70°; C4-C5-C6-C7 2°; C6-C7-C8-C9 164°; C11-C12-Si13-C14 -9°, 0.2
4: C1-N2-C3-C4 -67°; C4-C5-C6-C7 2°; C6-C7-C8-C9 -24°; C11-C12-Si13-C14 -56°, 1.4
5: C1-N2-C3-C4 -65°; C4-C5-C6-C7 4°; C6-C7-C8-C9 26°; C11-C12-Si13-C14 83°, 1.5

## CN[C@@H]1C[C@@H](/C=C\c2cncc([Si](C)(C)C)c2)C[C@H]2CCCC[C@@H]21

1: C1-N2-C3-C4 -57°; C4-C5-C6-C7 -129°; C6-C7-C8-C9 142°; C11-C12-Si13-C14 -7°; N2 on C3 axial; C6 on C5 equatorial; C20 on C19 equatorial; C23 on C24 equatorial; C18 on C19 equatorial; C3 on C24 equatorial, 0.0
2: C1-N2-C3-C4 -131°; C4-C5-C6-C7 -111°; C6-C7-C8-C9 45°; C11-C12-Si13-C14 2°; N2 on C3 axial; C6 on C5 equatorial; C20 on C19 equatorial; C23 on C24 equatorial; C18 on C19 equatorial; C3 on C24 equatorial, 6.3
3: C1-N2-C3-C4 -132°; C4-C5-C6-C7 -110°; C6-C7-C8-C9 47°; C11-C12-Si13-C14 67°; N2 on C3 axial; C6 on C5 equatorial; C20 on C19 equatorial; C23 on C24 equatorial; C18 on C19 equatorial; C3 on C24 equatorial, 6.4
4: C1-N2-C3-C4 -132°; C4-C5-C6-C7 -110°; C6-C7-C8-C9 46°; C11-C12-Si13-C14 178°; N2 on C3 axial; C6 on C5 equatorial; C20 on C19 equatorial; C23 on C24 equatorial; C18 on C19 equatorial; C3 on C24 equatorial, 6.4